Calculated bond dissociation enthalpies (isolated molecules, 298.15 K, from a machine-learned potential, ±2 kJ/mol)

O=[N+]([O-])CSCO:

| bond | radicals formed | bond dissociation enthalpy (kJ/mol) |
| --- | --- | --- |
| O-H | [O]CSC[N+](=O)[O-] + hydrogen atom, [H] | 447 |
| C-H | O=[N+]([O-])CS[CH]O + hydrogen atom, [H] | 380 |
| C-O | [CH2]SC[N+](=O)[O-] + hydroxyl radical, [OH] | 379 |
| C-H | O=[N+]([O-])[CH]SCO + hydrogen atom, [H] | 374 |
| C-S | O=[N+]([O-])C[S] + [CH2]O | 314 |
| C-S | [CH2][N+](=O)[O-] + OC[S] | 308 |
| C-N | O=[N+][O-] + [CH2]SCO | 224 |

CC(C)C1CN1S(C)(=O)=O:

| bond | radicals formed | bond dissociation enthalpy (kJ/mol) |
| --- | --- | --- |
| C-H | CC(C)C1[CH]N1S(C)(=O)=O + hydrogen atom, [H] | 446 |
| C-H | CC(C)[C]1CN1S(C)(=O)=O + hydrogen atom, [H] | 442 |
| C-H | [CH2]S(=O)(=O)N1CC1C(C)C + hydrogen atom, [H] | 440 |
| C-H | [CH2]C(C)C1CN1S(C)(=O)=O + hydrogen atom, [H] | 432 |
| C-C | isopropyl radical, C[CH]C + CS(=O)(=O)N1[CH]C1 | 410 |
| C-H | C[C](C)C1CN1S(C)(=O)=O + hydrogen atom, [H] | 403 |
| C-C | methyl radical, [CH3] + C[CH]C1CN1S(C)(=O)=O | 367 |
| C-S | CC(C)C1CN1[S](=O)=O + methyl radical, [CH3] | 319 |
| N-S | CC(C)C1C[N]1 + C[S](=O)=O | 298 |

CN(C)CCc1ccc(C#N)cc1:

| bond | radicals formed | bond dissociation enthalpy (kJ/mol) |
| --- | --- | --- |
| C-C | CN(C)CCc1cc[c]cc1 + [C]#N | 562 |
| C-H | CN(C)CCc1c[c]c(C#N)cc1 + hydrogen atom, [H] | 478 |
| C-H | CN(C)CCc1[c]cc(C#N)cc1 + hydrogen atom, [H] | 473 |
| C-C | [CH2]CN(C)C + N#Cc1cc[c]cc1 | 433 |
| C-H | [CH2]N(C)CCc1ccc(C#N)cc1 + hydrogen atom, [H] | 385 |
| C-H | CN(C)[CH]Cc1ccc(C#N)cc1 + hydrogen atom, [H] | 383 |
| C-H | CN(C)C[CH]c1ccc(C#N)cc1 + hydrogen atom, [H] | 364 |
| C-N | C[N]C + [CH2]Cc1ccc(C#N)cc1 | 333 |
| C-N | methyl radical, [CH3] + C[N]CCc1ccc(C#N)cc1 | 325 |
| C-C | [CH2]N(C)C + [CH2]c1ccc(C#N)cc1 | 287 |

C=CN1CC(N(C)C)CC1=O:

| bond | radicals formed | bond dissociation enthalpy (kJ/mol) |
| --- | --- | --- |
| C-H | [CH]=CN1CC(N(C)C)CC1=O + hydrogen atom, [H] | 472 |
| C-H | C=[C]N1CC(N(C)C)CC1=O + hydrogen atom, [H] | 468 |
| C-N | vinyl radical, [CH]=C + CN(C)C1C[N]C(=O)C1 | 462 |
| C-H | C=CN1CC(N(C)C)[CH]C1=O + hydrogen atom, [H] | 402 |
| C-H | C=CN1[CH]C(N(C)C)CC1=O + hydrogen atom, [H] | 394 |
| C-H | [CH2]N(C)C1CC(=O)N(C=C)C1 + hydrogen atom, [H] | 388 |
| C-H | C=CN1C[C](N(C)C)CC1=O + hydrogen atom, [H] | 381 |
| C-N | C=CN1CC([N]C)CC1=O + methyl radical, [CH3] | 330 |
| C-N | C=CN1C[CH]CC1=O + C[N]C | 328 |

C#Cc1ccc(N(C)C)nc1:

| bond | radicals formed | bond dissociation enthalpy (kJ/mol) |
| --- | --- | --- |
| C-C | [C]#C + CN(C)c1cc[c]cn1 | 595 |
| C-H | [C]#Cc1ccc(N(C)C)nc1 + hydrogen atom, [H] | 525 |
| C-H | C#Cc1[c]cc(N(C)C)nc1 + hydrogen atom, [H] | 473 |
| C-H | C#Cc1c[c]c(N(C)C)nc1 + hydrogen atom, [H] | 465 |
| C-H | C#Cc1[c]nc(N(C)C)cc1 + hydrogen atom, [H] | 450 |
| C-N | C#Cc1cc[c]nc1 + C[N]C | 407 |
| C-H | C#Cc1ccc(N([CH2])C)nc1 + hydrogen atom, [H] | 380 |
| C-N | C#Cc1ccc([N]C)nc1 + methyl radical, [CH3] | 308 |

O=CCCOc1ccccc1:

| bond | radicals formed | bond dissociation enthalpy (kJ/mol) |
| --- | --- | --- |
| C-H | O=CCCOc1cc[c]cc1 + hydrogen atom, [H] | 476 |
| C-H | O=CCCOc1[c]cccc1 + hydrogen atom, [H] | 472 |
| C-H | O=CCCOc1c[c]ccc1 + hydrogen atom, [H] | 471 |
| C-O | [O]CCC=O + phenyl radical, [c]1ccccc1 | 428 |
| C-H | O=CC[CH]Oc1ccccc1 + hydrogen atom, [H] | 403 |
| C-H | O=C[CH]COc1ccccc1 + hydrogen atom, [H] | 386 |
| C-H | O=[C]CCOc1ccccc1 + hydrogen atom, [H] | 376 |
| C-C | formyl radical, [CH]=O + [CH2]COc1ccccc1 | 352 |
| C-C | [CH2]C=O + [CH2]Oc1ccccc1 | 339 |
| C-O | [CH2]CC=O + phenoxy radical, [O]c1ccccc1 | 279 |